Proton affinity by substituent, calculated (isolated molecules, 298.15 K, ±0.02 eV):

substituent      molecule                    product                          proton affinity (eV)
nitro            NC(C=O)C(=O)OC[N+](=O)[O-]  [NH3+]C(C=O)C(=O)OC[N+](=O)[O-]  9.134
trifluoromethyl  NC(C=O)C(=O)OCC(F)(F)F      [NH3+]C(C=O)C(=O)OCC(F)(F)F      9.177
fluoro           NC(C=O)C(=O)OCF             [NH3+]C(C=O)C(=O)OCF             9.209
bromo            NC(C=O)C(=O)OCBr            [NH3+]C(C=O)C(=O)OCBr            9.270
H                COC(=O)C(N)C=O              COC(=O)C([NH3+])C=O              9.377
carboxy          NC(C=O)C(=O)OCC(=O)O        [NH3+]C(C=O)C(=O)OCC(=O)O        9.429
methylsulfonyl   CS(=O)(=O)COC(=O)C(N)C=O    CS(=O)(=O)COC(=O)C([NH3+])C=O    9.434
vinyl            C=CCOC(=O)C(N)C=O           C=CCOC(=O)C([NH3+])C=O           9.439
methyl           CCOC(=O)C(N)C=O             CCOC(=O)C([NH3+])C=O             9.442
methylthio       CSCOC(=O)C(N)C=O            CSCOC(=O)C([NH3+])C=O            9.459
hydroxymethyl    NC(C=O)C(=O)OCCO            [NH3+]C(C=O)C(=O)OCCO            9.466
isopropyl        CC(C)COC(=O)C(N)C=O         CC(C)COC(=O)C([NH3+])C=O         9.476
tert-butyl       CC(C)(C)COC(=O)C(N)C=O      CC(C)(C)COC(=O)C([NH3+])C=O      9.486
cyclopropyl      NC(C=O)C(=O)OCC1CC1         [NH3+]C(C=O)C(=O)OCC1CC1         9.492
phenyl           NC(C=O)C(=O)OCc1ccccc1      [NH3+]C(C=O)C(=O)OCc1ccccc1      9.512
acetyl           CC(=O)COC(=O)C(N)C=O        CC(=O)COC(=O)C([NH3+])C=O        9.582
acetamido        CC(=O)NCOC(=O)C(N)C=O       CC(=O)NCOC(=O)C([NH3+])C=O       9.612
benzyl           NC(C=O)C(=O)OCCc1ccccc1     [NH3+]C(C=O)C(=O)OCCc1ccccc1     9.615
carbamoyl        NC(=O)COC(=O)C(N)C=O        NC(=O)COC(=O)C([NH3+])C=O        9.624
aminomethyl      NCCOC(=O)C(N)C=O            NCCOC(=O)C([NH3+])C=O            9.689